Tautomeric equilibria, computed (gas phase, 298.15 K, from a machine-learned potential, ±1.9 kJ/mol)

| tautomer A | tautomer B | ΔH (A to B) (kJ/mol) | ΔG (A to B) (kJ/mol) |
| --- | --- | --- | --- |
| C#CCC(O)C=C(O)OO | C#CCC(O)CC(=O)OO | -102.1 | -98.8 |
| C#CCC(O)CC(=N)O | C#CCC(O)CC(N)=O | -56.0 | -59.1 |
| C#CCC(O)C=C(N)O | C#CCC(O)CC(N)=O | -95.8 | -97.6 |
| C=CCC(O)CNC(=C)O | C=CCC(O)CNC(C)=O | -109.4 | -109.5 |
| C=CCC(O)CN=C(C)O | C=CCC(O)CNC(C)=O | -59.2 | -56.4 |